# Bond lengths and angles (computed, isolated molecules, atoms numbered as in the SMILES, hydrogens last)

## C=C[C@@H](N/C=C/C(=O)OC)[Si](C)(C)C

bond	length (Å)
C1=C2	1.332
C2-C3	1.503
C3-N4	1.447
N4-C5	1.357
C5=C6	1.349
C6-C7	1.456
C7=O8	1.212
C7-O9	1.353
O9-C10	1.427
C3-Si11	1.906
Si11-C12	1.864
Si11-C13	1.864
Si11-C14	1.868

angle	value (degrees)
C1-C2-C3	125.5
C2-C3-N4	114.3
C2-C3-Si11	111.6
N4-C3-Si11	109.3
C3-N4-C5	123.6
N4-C5-C6	126.8
C5-C6-C7	118.0
C6-C7-O8	126.6
C6-C7-O9	111.1
O8-C7-O9	122.3
C7-O9-C10	114.2
C3-Si11-C12	109.0
C3-Si11-C13	108.2
C3-Si11-C14	107.8

## C=C[C@@H](N/C=C\C(=O)OC)[Si](C)(C)C

bond	length (Å)
C1=C2	1.333
C2-C3	1.501
C3-N4	1.449
N4-C5	1.346
C5=C6	1.361
C6-C7	1.442
C7=O8	1.225
C7-O9	1.348
O9-C10	1.428
C3-Si11	1.908
Si11-C12	1.864
Si11-C13	1.865
Si11-C14	1.866

angle	value (degrees)
C1-C2-C3	125.2
C2-C3-N4	113.7
C2-C3-Si11	111.9
N4-C3-Si11	108.3
C3-N4-C5	122.9
N4-C5-C6	125.8
C5-C6-C7	120.9
C6-C7-O8	125.6
C6-C7-O9	112.7
O8-C7-O9	121.7
C7-O9-C10	114.5
C3-Si11-C12	107.9
C3-Si11-C13	107.6
C3-Si11-C14	108.9

## COc1ccc2ccc(CO)cc2n1

bond	length (Å)
C1-O2	1.426
O2-C3	1.344
C3:C4	1.424
C4:C5	1.360
C5:C6	1.421
C6:C7	1.413
C7:C8	1.371
C8:C9	1.415
C9-C10	1.504
C10-O11	1.421
C9:C12	1.375
C12:C13	1.412
C13:N14	1.370
N14:C3	1.301
C13:C6	1.411

angle	value (degrees)
C1-O2-C3	115.9
O2-C3-C4	114.9
O2-C3-N14	120.2
C4-C3-N14	124.9
C3-C4-C5	117.9
C4-C5-C6	119.6
C5-C6-C7	123.1
C5-C6-C13	117.5
C7-C6-C13	119.4
C6-C7-C8	120.6
C7-C8-C9	120.4
C8-C9-C10	119.3
C8-C9-C12	119.8
C10-C9-C12	120.9

## O=[N+]([O-])CN1S[C@@H]2NC[C@@H](NO)[C@@H]2[C@@H]1OCc1ccccc1

bond	length (Å)
O1=N2	1.215
N2-O3	1.220
N2-C4	1.532
C4-N5	1.420
N5-S6	1.700
S6-C7	1.827
C7-N8	1.457
N8-C9	1.460
C9-C10	1.521
C10-N11	1.454
N11-O12	1.440
C10-C13	1.542
C13-C14	1.537
C14-O15	1.391
O15-C16	1.439
C16-C17	1.502
C17:C18	1.396
C18:C19	1.388
C19:C20	1.393
C20:C21	1.389
C21:C22	1.393
C14-N5	1.482
C22:C17	1.392
C13-C7	1.543

angle	value (degrees)
O1-N2-O3	125.8
O1-N2-C4	119.5
O3-N2-C4	114.7
N2-C4-N5	111.4
C4-N5-S6	117.1
C4-N5-C14	118.2
S6-N5-C14	104.4
N5-S6-C7	92.5
S6-C7-N8	113.1
S6-C7-C13	105.3
N8-C7-C13	103.9
C7-N8-C9	106.4
N8-C9-C10	100.8
C9-C10-N11	113.9

## O=[N+]([O-])CN1S[C@@H]2NC[C@@H](NO)[C@H]2[C@H]1OCc1ccccc1

bond	length (Å)
O1=N2	1.220
N2-O3	1.215
N2-C4	1.536
C4-N5	1.407
N5-S6	1.756
S6-C7	1.823
C7-N8	1.450
N8-C9	1.492
C9-C10	1.547
C10-N11	1.457
N11-O12	1.434
C10-C13	1.524
C13-C14	1.515
C14-O15	1.408
O15-C16	1.435
C16-C17	1.506
C17:C18	1.396
C18:C19	1.388
C19:C20	1.393
C20:C21	1.389
C21:C22	1.393
C14-N5	1.461
C22:C17	1.393
C13-C7	1.513

angle	value (degrees)
O1-N2-O3	126.1
O1-N2-C4	114.5
O3-N2-C4	119.4
N2-C4-N5	112.2
C4-N5-S6	115.5
C4-N5-C14	118.2
S6-N5-C14	111.6
N5-S6-C7	92.3
S6-C7-N8	120.7
S6-C7-C13	103.2
N8-C7-C13	101.6
C7-N8-C9	105.4
N8-C9-C10	107.0
C9-C10-N11	108.8

## N#CCC(=O)C(=O)C[SiH3]

bond	length (Å)
N1#C2	1.155
C2-C3	1.457
C3-C4	1.518
C4=O5	1.204
C4-C6	1.539
C6=O7	1.212
C6-C8	1.485
C8-Si9	1.893

angle	value (degrees)
N1-C2-C3	179.3
C2-C3-C4	112.3
C3-C4-O5	124.3
C3-C4-C6	114.4
O5-C4-C6	121.3
C4-C6-O7	118.2
C4-C6-C8	116.5
O7-C6-C8	125.3
C6-C8-Si9	111.0